Enthalpies of isomers of C9H11NO3, calculated (isolated molecules, 298.15 K, machine-learned potential, ±0.2 kcal/mol)

isomer: relative enthalpy (kcal/mol)
- C=CC[C@H]1C(=O)NC(=O)[C@@H]1[C@H]1CO1: 0.0
- C=CC[C@H]1C(=O)NC(=O)[C@@H]1[C@@H]1CO1: 0.3
- C=CC[C@H]1C(=O)NC(=O)[C@H]1[C@H]1CO1: 1.5
- C=CC[C@H]1C(=O)NC(=O)[C@H]1[C@@H]1CO1: 2.6